Deprotonation enthalpies, computed (gas phase, 298.15 K, ±1.8 kJ/mol)

COC=CC(=O)O

ion formed: atom; deprotonation enthalpy (kJ/mol)
COC=CC(=O)[O-]: O; 1448

COC=CC(N)=O

COC=CC([NH-])=O: N; 1504

COC=CCC(=O)O

COC=CCC(=O)[O-]: O; 1437
COC=C[CH-]C(=O)O: C; 1492